Geometry and vibrations (calculated, isolated molecules, Å, at the energy minimum):

**O=C(Nc1ccc2ncsc2c1)Nc1nnno1, C9H6N6O2S**

Harmonic vibrations (cm^-1): 21, 42, 73, 86, 97, 148, 175, 195, 261, 300, 309, 345, 394, 436, 444, 478, 535, 538, 540, 598, 614, 660, 665, 677, 693, 748, 749, 750, 773, 817, 825, 846, 850, 881, 903, 955, 968, 1010, 1020, 1044, 1076, 1139, 1152, 1220, 1255, 1284, 1290, 1324, 1329, 1359, 1440, 1461, 1494, 1520, 1534, 1592, 1632, 1651, 1668, 1798, 3179, 3215, 3222, 3253, 3484, 3630
Zero-point energy: 101.0 kcal/mol
Entropy at 298.15 K (vibrations below 60 cm^-1 counted as 60): 500.8 J/(mol K)
Rotational constants (GHz): 1.266, 0.159, 0.141

24
O=C(Nc1ccc2ncsc2c1)Nc1nnno1
O 1.3893 0.5390 2.2572
C 1.1040 -0.5034 1.7132
N 0.3966 -0.6774 0.5779
C -0.1612 0.3380 -0.2251
C -0.8476 -0.1053 -1.3741
C -1.4417 0.7859 -2.2399
C -1.3563 2.1541 -1.9637
N -1.9055 3.1623 -2.7367
C -1.6473 4.3095 -2.2012
S -0.7253 4.3018 -0.7271
C -0.6683 2.5780 -0.8172
C -0.0599 1.6885 0.0709
N 1.5549 -1.7055 2.3217
C 1.3818 -2.9784 1.9195
N 0.7381 -3.4071 0.8613
N 0.8713 -4.7670 0.9326
N 1.5210 -5.1464 1.9184
O 1.9053 -3.9432 2.6471
H 0.2554 -1.6302 0.2633
H -0.9046 -1.1680 -1.5715
H -1.9683 0.4469 -3.1196
H -1.9750 5.2479 -2.6221
H 0.4645 2.0248 0.9487
H 2.0789 -1.5450 3.1664

**O=C(Nc1ccc2nn[nH]c2c1)c1ccccc1, C13H10N4O**

Harmonic vibrations (cm^-1): 30, 34, 62, 83, 143, 164, 211, 243, 265, 329, 367, 410, 411, 438, 445, 475, 492, 537, 550, 625, 637, 641, 687, 697, 702, 720, 773, 790, 808, 819, 841, 864, 884, 906, 946, 961, 983, 996, 1009, 1014, 1018, 1041, 1048, 1101, 1118, 1152, 1176, 1198, 1205, 1244, 1280, 1292, 1305, 1324, 1334, 1354, 1410, 1419, 1477, 1483, 1528, 1551, 1570, 1630, 1643, 1652, 1679, 1740, 3172, 3174, 3188, 3198, 3208, 3215, 3218, 3258, 3640, 3679
Zero-point energy: 134.3 kcal/mol
Entropy at 298.15 K (vibrations below 60 cm^-1 counted as 60): 489.9 J/(mol K)
Rotational constants (GHz): 1.646, 0.171, 0.157

28
O=C(Nc1ccc2nn[nH]c2c1)c1ccccc1
O 1.3865 -0.2741 1.3208
C 1.0648 -0.2290 0.1472
N -0.2044 0.0531 -0.2822
C -1.3415 0.3165 0.4972
C -2.5058 0.6971 -0.2257
C -3.6940 0.9804 0.4030
C -3.7185 0.8789 1.7998
N -4.7348 1.0954 2.7012
N -4.2768 0.8742 3.8867
N -2.9730 0.5141 3.7890
C -2.5694 0.5008 2.4943
C -1.3479 0.2087 1.8773
C 2.0576 -0.4695 -0.9464
C 3.3967 -0.2128 -0.6554
C 4.3724 -0.4195 -1.6204
C 4.0193 -0.9017 -2.8775
C 2.6880 -1.1780 -3.1662
C 1.7074 -0.9598 -2.2046
H -0.3189 0.1839 -1.2715
H -2.4434 0.7625 -1.3046
H -4.5737 1.2692 -0.1520
H -2.4607 0.3050 4.6258
H -0.4615 -0.0731 2.4177
H 3.6502 0.1445 0.3319
H 5.4075 -0.2094 -1.3923
H 4.7802 -1.0702 -3.6261
H 2.4128 -1.5722 -4.1339
H 0.6809 -1.2148 -2.4332

**O=C(Nc1ccc2nn[nH]c2n1)c1cnc[nH]1, C9H7N7O**

Harmonic vibrations (cm^-1): 32, 37, 77, 84, 154, 194, 209, 235, 263, 326, 374, 438, 450, 514, 514, 562, 586, 603, 641, 649, 687, 695, 699, 769, 783, 800, 833, 852, 859, 868, 888, 938, 977, 1000, 1001, 1028, 1037, 1105, 1138, 1147, 1177, 1261, 1269, 1273, 1298, 1312, 1348, 1379, 1389, 1412, 1454, 1461, 1490, 1510, 1581, 1598, 1645, 1668, 1734, 3216, 3244, 3261, 3269, 3613, 3647, 3676
Zero-point energy: 109.0 kcal/mol
Entropy at 298.15 K (vibrations below 60 cm^-1 counted as 60): 472.9 J/(mol K)
Rotational constants (GHz): 1.844, 0.198, 0.178

24
O=C(Nc1ccc2nn[nH]c2n1)c1cnc[nH]1
O -0.7473 2.1627 0.2650
C 0.1779 1.5650 -0.2605
N 0.3476 0.2077 -0.2386
C -0.4477 -0.7726 0.3536
C -1.6361 -0.4626 1.0634
C -2.3751 -1.4816 1.6251
C -1.8920 -2.7801 1.4511
N -2.3443 -4.0136 1.8546
N -1.5141 -4.9045 1.4241
N -0.5167 -4.2864 0.7407
C -0.7110 -2.9474 0.7309
N 0.0363 -1.9968 0.1727
C 1.2226 2.2936 -0.9865
C 2.3659 1.9677 -1.6793
N 2.9696 3.0946 -2.1643
C 2.2016 4.0909 -1.7701
N 1.1385 3.6594 -1.0588
H 1.1550 -0.1709 -0.7072
H -1.9333 0.5679 1.1471
H -3.2835 -1.2808 2.1734
H 0.2227 -4.8309 0.3356
H 2.7887 0.9932 -1.8574
H 2.3779 5.1318 -1.9760
H 0.3969 4.1937 -0.6387